Calculated electron affinities of radicals (isolated molecules, 298.15 K, machine-learned potential, ±1.8 kJ/mol):

radical	anion	electron affinity (kJ/mol)
C=NC(=O)[CH]C=O	C=NC(=O)[CH-]C=O	296
C=NC(=O)[CH]CC	C=NC(=O)[CH-]CC	193
C=NC(=O)[CH]CC#N	C=NC(=O)[CH-]CC#N	255
C=NC(=O)[CH]COC	C=NC(=O)[CH-]COC	223
C=NC(=O)[CH]Cl	C=NC(=O)[CH-]Cl	227
C=NC(=O)[CH]F	C=NC(=O)[CH-]F	208
C=NC(=O)[CH]O	C=NC(=O)[CH-]O	174
C=NC(=O)C[O]	C=NC(=O)C[O-]	249
C=NC(=O)[CH]OC	C=NC(=O)[CH-]OC	169
C=NC(=O)[CH]Oc1ccccc1	C=NC(=O)[CH-]Oc1ccccc1	209
C=NC(=O)[CH]S	C=NC(=O)[CH-]S	196
C=NC(=O)C[S]	C=NC(=O)C[S-]	256
C=NC(=O)[CH]S(C)=O	C=NC(=O)[CH-]S(C)=O	277
[CH2]S(=O)CC(=O)N=C	C=NC(=O)CS([CH2-])=O	212